Electron affinities of radicals (calculated, isolated molecules, 298.15 K, from a machine-learned potential, ±0.6 kcal/mol)

radical,anion,electron affinity (kcal/mol)
C=CN1C(CC)SC(N)(B([O])O)C1C,C=CN1C(CC)SC(N)(B([O-])O)C1C,81.8
C=CN1CCCC1[N]C,C=CN1CCCC1[N-]C,29.1
C=CN1CCCCC1(OC1=N[N]N=C1O)S(C)(=O)=O,C=CN1CCCCC1(Oc1n[n-]nc1O)S(C)(=O)=O,77.4
C=CN1CCCCC1(Oc1n[nH]nc1[O])S(C)(=O)=O,C=CN1CCCCC1(Oc1n[nH]nc1[O-])S(C)(=O)=O,66.7
[CH2]S(=O)(=O)C1(Oc2n[nH]nc2O)CCCCN1C=C,C=CN1CCCCC1(Oc1n[nH]nc1O)S([CH2-])(=O)=O,70.6
C=C[N]C(=O)C(SC)c1nnc(NC(=O)c2cnsn2)[nH]1,C=C[N-]C(=O)C(SC)c1nnc(NC(=O)c2cnsn2)[nH]1,75.0
C=CNC(=O)[C](SC)c1nnc(NC(=O)c2cnsn2)[nH]1,C=CNC(=O)[C-](SC)c1nnc(NC(=O)c2cnsn2)[nH]1,61.2
C=CNC(=O)C(SC)c1nnc([N]C(=O)c2cnsn2)[nH]1,C=CNC(=O)C(SC)c1nnc([N-]C(=O)c2cnsn2)[nH]1,93.5
C=CNC(=O)C(SC)C1=NN=C(NC(=O)c2cnsn2)[N]1,C=CNC(=O)C(SC)c1nnc(NC(=O)c2cnsn2)[n-]1,89.9
C=C[N]C(=O)c1ccco1,C=C[N-]C(=O)c1ccco1,61.6
C=C[N]Cc1nncs1,C=C[N-]Cc1nncs1,43.2
C=C[N]Nc1cc[nH]c1,C=C[N-]Nc1cc[nH]c1,20.6
C=CN[N]c1cc[nH]c1,C=CN[N-]c1cc[nH]c1,17.1
C=CNNC1=C[N]C=C1,C=CNNc1cc[n-]c1,46.0
C=C[N]S(=O)(=O)c1nnon1,C=C[N-]S(=O)(=O)c1nnon1,83.6